# Geometry of CS(=O)(=O)/C(=C/c1ccc2ncncc2c1F)c1ccccn1, C16H12FN3O2S (calculated, isolated molecules, Å, at the energy minimum)

Rotational constants (GHz): 0.433, 0.150, 0.121

35
CS(=O)(=O)/C(=C/c1ccc2ncncc2c1F)c1ccccn1 C16H12FN3O2S
C 1.37 -1.86 -1.29
H 1.87 -6.27 -1.29
O -0.70 2.22 3.51
C -1.84 1.04 -1.00
C -1.42 2.29 -2.99
C 0.05 0.34 1.51
C 1.57 -5.39 -0.75
H 1.07 0.22 -1.05
N -0.11 2.72 -1.02
H 0.15 0.27 2.59
C 0.35 3.99 1.93
C 0.97 -0.75 -0.59
C -0.81 1.76 -0.39
F -0.04 -2.21 2.56
C 0.41 -2.08 1.31
C 0.46 -0.83 0.73
H -2.37 0.29 -0.43
N 1.67 -4.24 -1.38
H 0.07 4.82 2.58
H 0.38 -4.69 2.20
N 1.12 -5.61 0.52
C 0.80 -3.25 0.64
H 0.34 4.28 0.88
C -0.45 1.48 1.02
H -1.63 2.54 -4.02
H 1.32 3.59 2.22
C -0.43 2.96 -2.30
S -0.87 2.75 2.19
H 0.15 3.74 -2.78
C 1.28 -3.14 -0.69
H 1.76 -1.79 -2.29
O -2.15 3.28 1.79
H -2.94 0.77 -2.82
C 0.74 -4.55 1.19
C -2.15 1.31 -2.32